Computed positions (Å), a relaxed molecule. Atoms in no particular order

25
C10H10F2O3
H -1.014 3.066 2.650
H -1.261 0.987 3.983
C 3.120 -0.324 -0.600
H -2.244 -0.918 -1.664
C -1.142 2.115 2.153
F 4.226 -1.049 -0.300
F 3.483 0.623 -1.494
H -1.596 -1.286 0.375
C -1.279 0.948 2.903
C -0.145 -1.178 -1.787
C -1.163 2.068 0.770
O -1.334 0.906 -1.246
H -1.552 -1.177 2.816
H 2.766 0.173 0.301
H -1.053 2.961 0.171
O -0.135 -2.356 -2.024
C 2.104 -1.253 -1.208
C -1.467 -0.327 0.854
C -1.381 -0.311 -1.940
H -1.468 -0.053 -2.994
H 2.469 -1.636 -2.158
C -1.441 -0.263 2.249
C -1.326 0.845 0.120
O 0.922 -0.477 -1.393
H 1.909 -2.085 -0.533

Bonds of each atom but hydrogen, with their lengths:
C3: F6 1.356, F7 1.352, H14 1.088, C17 1.505
C5: H1 1.081, C9 1.394, C11 1.384
F6: C3 1.356
F7: C3 1.352
C9: H2 1.081, C5 1.394, C22 1.386
C10: O16 1.202, C19 1.517, O24 1.336
C11: C5 1.384, H15 1.081, C23 1.395
O12: C19 1.402, C23 1.367
O16: C10 1.202
C17: C3 1.505, H21 1.087, O24 1.426, H25 1.089
C18: H8 1.080, C22 1.397, C23 1.390
C19: H4 1.091, C10 1.517, O12 1.402, H20 1.089
C22: C9 1.386, H13 1.081, C18 1.397
C23: C11 1.395, O12 1.367, C18 1.390
O24: C10 1.336, C17 1.426

Double bond: C10=O16
Aromatic bonds: C5:C9, C5:C11, C9:C22, C11:C23, C18:C22, C18:C23

SMILES: O=C(COc1ccccc1)OCC(F)F

Atoms in the order of the SMILES: O16, C10, C19, O12, C23, C18, C22, C9, C5, C11, O24, C17, C3, F7, F6